**Bond strengths (calculated, gas phase, 298.15 K, ±0.4 kcal/mol)**

**OCc1ccoc1**

bond	radicals formed	bond dissociation enthalpy (kcal/mol)
C-O	[OH] (hydroxyl radical) + [CH2]c1ccoc1	82.5
C-C	[CH2]O + [c]1ccoc1	106.3
O-H	[O]Cc1ccoc1 + [H] (hydrogen atom)	106.2
C-H	O[CH]c1ccoc1 + [H] (hydrogen atom)	85.7
C-H	OCc1[c]coc1 + [H] (hydrogen atom)	120.4
C-H	OCc1c[c]oc1 + [H] (hydrogen atom)	119.7
C-H	OCc1[c]occ1 + [H] (hydrogen atom)	119.9

**ClC1C=N1**

bond	radicals formed	bond dissociation enthalpy (kcal/mol)
C-Cl	[Cl] (chlorine atom) + [CH]1C=N1	88.4
C-H	Cl[C]1C=N1 + [H] (hydrogen atom)	103.5
C-H	ClC1[C]=N1 + [H] (hydrogen atom)	100.8

**C=C(C)C(C)Br**

bond	radicals formed	bond dissociation enthalpy (kcal/mol)
C-C	C=[C]C(C)Br + [CH3] (methyl radical)	101.5
C-C	C=[C]C + C[CH]Br	97.5
C-C	C=C(C)[CH]Br + [CH3] (methyl radical)	77.4
C-Br	C=C(C)[CH]C + [Br] (bromine atom)	58.4
C-H	[CH]=C(C)C(C)Br + [H] (hydrogen atom)	112.4
C-H	[CH2]C(=C)C(C)Br + [H] (hydrogen atom)	89.7
C-H	C=C(C)[C](C)Br + [H] (hydrogen atom)	86.6
C-H	[CH2]C(Br)C(=C)C + [H] (hydrogen atom)	99.4

**C[Si](C)(C)OC=CS**

bond	radicals formed	bond dissociation enthalpy (kcal/mol)
C-Si	[CH3] (methyl radical) + C[Si](C)OC=CS	94.5
O-Si	C[Si](C)C + [O]C=CS	89.5
C-O	C[Si](C)(C)[O] + [CH]=CS	111.8
C-S	[CH]=CO[Si](C)(C)C + [SH] (sulfanyl radical)	88.9
C-H	[CH2][Si](C)(C)OC=CS + [H] (hydrogen atom)	101.3
C-H	C[Si](C)(C)O[C]=CS + [H] (hydrogen atom)	107.7
C-H	C[Si](C)(C)OC=[C]S + [H] (hydrogen atom)	105.6
S-H	C[Si](C)(C)OC=C[S] + [H] (hydrogen atom)	76.6

**N#CC=CC#N**

bond	radicals formed	bond dissociation enthalpy (kcal/mol)
C-C	[C]#N + [CH]=CC#N	130.5
C-H	N#C[C]=CC#N + [H] (hydrogen atom)	109.0

**Fc1ccc(Br)s1**

bond	radicals formed	bond dissociation enthalpy (kcal/mol)
C-F	[F] (fluorine atom) + Brc1cc[c]s1	123.4
C-Br	Fc1cc[c]s1 + [Br] (bromine atom)	83.3
C-H	Fc1[c]cc(Br)s1 + [H] (hydrogen atom)	117.7
C-H	Fc1c[c]c(Br)s1 + [H] (hydrogen atom)	116.8

**NC1C=C1C1CCC1**

bond	radicals formed	bond dissociation enthalpy (kcal/mol)
C-N	[NH2] (amino radical) + [CH]1C=C1C1CCC1	88.2
C-C	NC1[C]=C1 + [CH]1CCC1	95.6
N-H	[NH]C1C=C1C1CCC1 + [H] (hydrogen atom)	94.1
C-H	N[C]1C=C1C1CCC1 + [H] (hydrogen atom)	99.6
C-H	NC1[C]=C1C1CCC1 + [H] (hydrogen atom)	101.5
C-H	NC1C=C1[C]1CCC1 + [H] (hydrogen atom)	85.0
C-H	NC1C=C1C1[CH]CC1 + [H] (hydrogen atom)	101.0
C-H	NC1C=C1C1C[CH]C1 + [H] (hydrogen atom)	100.1

**O=C(O)c1ccncn1**

bond	radicals formed	bond dissociation enthalpy (kcal/mol)
C-O	O=[C]c1ccncn1 + [OH] (hydroxyl radical)	113.1
C-C	O=[C]O + [c]1ccncn1	100.1
O-H	[O]C(=O)c1ccncn1 + [H] (hydrogen atom)	113.3
C-H	O=C(O)c1[c]cncn1 + [H] (hydrogen atom)	116.9
C-H	O=C(O)c1c[c]ncn1 + [H] (hydrogen atom)	108.0
C-H	O=C(O)c1ccn[c]n1 + [H] (hydrogen atom)	110.0